**Conformers of OCc1coc2nnc(O)cc12, calculated (isolated molecules, atoms numbered as in the SMILES, hydrogens last, ±0.4 kJ/mol)**

conformer: shape | energy above the lowest (kJ/mol)
1: H13-O1-C2-C3 -57°; O1-C2-C3-C4 124°; N8-C9-O10-H17 0° | 0.00
2: H13-O1-C2-C3 -178°; O1-C2-C3-C4 1°; N8-C9-O10-H17 0° | 3.48
3: H13-O1-C2-C3 175°; O1-C2-C3-C4 125°; N8-C9-O10-H17 0° | 3.74
4: H13-O1-C2-C3 71°; O1-C2-C3-C4 11°; N8-C9-O10-H17 0° | 3.92
5: H13-O1-C2-C3 59°; O1-C2-C3-C4 -128°; N8-C9-O10-H17 179° | 24.43